Calculated conformers (gas phase, atoms numbered as in the SMILES, hydrogens last, ±0.4 kJ/mol):

CC(C)C/C=C\CS:

conformer  shape                                                                      ΔE (kJ/mol)
1          C1-C2-C4-C5 -173°; C2-C4-C5-C6 -118°; C5-C6-C7-S8 114°; C6-C7-S8-H22 -58°  0.00
2          C1-C2-C4-C5 171°; C2-C4-C5-C6 112°; C5-C6-C7-S8 109°; C6-C7-S8-H22 -55°    1.28
3          C1-C2-C4-C5 -64°; C2-C4-C5-C6 110°; C5-C6-C7-S8 -119°; C6-C7-S8-H22 59°    3.10
4          C1-C2-C4-C5 60°; C2-C4-C5-C6 97°; C5-C6-C7-S8 -115°; C6-C7-S8-H22 56°      3.54
5          C1-C2-C4-C5 -172°; C2-C4-C5-C6 -116°; C5-C6-C7-S8 109°; C6-C7-S8-H22 163°  4.50

NC/C=C(/c1ccccc1)C1CC1:

conformer  shape                                                                      ΔE (kJ/mol)
1          H14-N1-C2-C3 -66°; N1-C2-C3-C4 131°; C3-C4-C5-C6 36°; C3-C4-C11-C12 -65°   0.00
2          H14-N1-C2-C3 63°; N1-C2-C3-C4 124°; C3-C4-C5-C6 36°; C3-C4-C11-C12 -66°    0.05
3          H14-N1-C2-C3 60°; N1-C2-C3-C4 114°; C3-C4-C5-C6 145°; C3-C4-C11-C12 136°   0.92
4          H14-N1-C2-C3 -64°; N1-C2-C3-C4 139°; C3-C4-C5-C6 147°; C3-C4-C11-C12 132°  1.26
5          H14-N1-C2-C3 170°; N1-C2-C3-C4 105°; C3-C4-C5-C6 33°; C3-C4-C11-C12 -53°   2.81

O=C(O)C(=O)CF:

conformer  shape                                                                                   ΔE (kJ/mol)
1          O1-C2-O3-H8 180°; O1-C2-C4-O5 -179°; C2-C4-C6-F7 -179°; hydrogen bond O3-H···O5 2.07 Å  0.00
2          O1-C2-O3-H8 0°; O1-C2-C4-O5 179°; C2-C4-C6-F7 179°                                      9.36
3          O1-C2-O3-H8 176°; O1-C2-C4-O5 -168°; C2-C4-C6-F7 62°; hydrogen bond O3-H···O5 2.08 Å    12.14
4          O1-C2-O3-H8 0°; O1-C2-C4-O5 -2°; C2-C4-C6-F7 -179°                                      16.64
5          O1-C2-O3-H8 1°; O1-C2-C4-O5 63°; C2-C4-C6-F7 21°                                        18.24